Calculated positions (Å) and forces (eV/Å, ±0.009), distorted molecules. Atoms in the order of the SMILES, hydrogens last

N=C(Cc1ccccc1)OCO

Energy above the relaxed shape: 0.292 eV

23
positions, forces
N -1.184 -0.032 -1.326 -1.274 -2.724 0.866
C -1.121 -0.923 -0.385 -0.746 0.355 -0.869
C -0.179 -0.960 0.794 -0.003 -0.736 -0.065
C 0.790 0.194 0.842 -1.761 -0.324 0.699
C 0.429 1.370 1.504 0.275 0.094 -0.200
C 1.332 2.434 1.516 -1.538 0.376 0.692
C 2.523 2.341 0.868 1.910 0.967 -0.763
C 2.845 1.187 0.175 0.713 -0.298 -0.020
C 1.984 0.107 0.192 0.895 -0.423 -0.561
O -1.993 -1.993 -0.337 1.816 1.001 0.212
C -2.934 -2.013 -1.386 -2.172 1.335 1.270
O -2.430 -2.161 -2.617 0.547 -0.727 -1.158
H -0.490 0.639 -1.174 1.281 1.329 0.270
H -0.812 -0.991 1.681 0.069 0.044 0.061
H 0.326 -1.954 0.753 -0.163 0.749 0.048
H -0.546 1.468 1.969 0.170 -0.078 0.020
H 1.057 3.362 2.002 0.019 -0.091 0.085
H 3.237 3.200 0.863 -0.744 -0.853 0.047
H 3.801 1.082 -0.322 -0.054 0.158 -0.027
H 2.242 -0.836 -0.285 0.065 0.258 -0.055
H -3.519 -1.055 -1.264 0.435 -0.783 -0.324
H -3.587 -2.848 -1.143 0.121 -0.061 -0.189
H -1.925 -1.373 -2.816 0.135 0.434 -0.040

[N-]=[N+]=NC(=O)[C@@H]1C[C@H](Cl)CO1

Energy above the relaxed shape: 0.221 eV

17
positions, forces
N -1.637 3.614 -1.865 0.345 -0.551 0.058
N -1.077 2.657 -1.675 -0.093 0.458 -0.038
N -0.351 1.640 -1.482 -0.080 0.895 -0.304
C -1.103 0.635 -0.922 -2.456 -2.115 0.964
O -2.322 0.653 -0.679 2.200 0.430 -0.511
C -0.331 -0.687 -0.668 0.083 0.068 -0.917
C -0.442 -1.180 0.765 -2.078 1.033 0.413
C 0.726 -0.537 1.435 0.276 -0.177 1.247
Cl 0.374 1.183 1.884 0.023 -0.419 -0.062
C 1.748 -0.603 0.352 1.231 1.055 -0.055
O 1.065 -0.495 -0.876 -0.290 -0.207 -0.402
H -0.723 -1.443 -1.411 0.360 0.863 0.737
H -1.410 -0.887 1.229 0.610 -0.228 -0.378
H -0.368 -2.242 0.823 0.225 -0.794 -0.081
H 1.036 -1.061 2.360 -0.180 0.499 -0.540
H 2.476 0.219 0.433 -0.252 -0.264 -0.122
H 2.304 -1.527 0.404 0.075 -0.546 -0.009

O=C(/C=C/[C@@H](O)[SiH3])c1ccccc1

Energy above the relaxed shape: 2.200 eV

25
positions, forces
O -0.177 1.948 1.065 1.068 11.640 10.097
C -0.274 1.153 0.336 -0.475 -12.245 -9.792
C -0.383 -0.316 0.785 -0.394 1.306 2.219
C -0.338 -0.552 2.141 0.670 0.145 -2.676
C -0.384 -1.893 2.699 0.428 -1.900 -2.334
O -0.985 -2.897 1.782 9.972 -2.072 3.510
Si 1.341 -2.588 3.173 -0.212 0.369 0.487
C -0.180 1.379 -1.164 -0.654 -1.325 0.737
C -0.466 2.659 -1.567 0.192 -0.310 -0.174
C -0.389 2.930 -2.914 0.594 0.921 -1.403
C 0.003 1.937 -3.809 0.392 0.025 -1.416
C 0.267 0.599 -3.354 -0.246 2.670 -3.612
C 0.111 0.315 -2.073 -0.303 1.901 2.526
H -0.627 -1.073 0.088 -0.063 -0.713 -0.386
H -0.058 0.235 2.819 -0.150 0.411 0.060
H -0.914 -1.910 3.577 -1.536 0.049 2.294
H -1.757 -2.669 1.545 -8.946 2.979 -2.513
H 1.141 -3.896 3.867 0.114 0.332 -0.201
H 2.114 -2.712 1.941 0.204 -0.097 -0.146
H 2.013 -1.600 4.120 -0.376 -0.519 -0.498
H -0.700 3.420 -0.846 -0.015 0.069 0.177
H -0.476 3.974 -3.258 -0.237 -0.710 0.047
H 0.162 2.225 -4.919 -0.334 -0.683 2.054
H 0.594 -0.080 -4.116 0.034 -0.554 0.052
H 0.326 -0.640 -1.744 0.275 -1.692 0.890

[N-]=[N+]=CCBr

Energy above the relaxed shape: 2.249 eV

8
positions, forces
N 0.100 0.019 -2.638 1.010 -1.641 4.668
N 0.245 -0.366 -1.519 -1.481 1.402 -2.030
C 0.164 -0.763 -0.211 2.046 12.937 -1.756
C 0.259 0.394 0.892 -5.353 -9.918 0.319
Br -1.725 1.028 1.154 0.694 -0.297 0.227
H 0.079 -1.664 -0.187 -0.968 -10.283 1.332
H 0.517 1.192 0.506 3.570 7.466 -3.120
H 0.537 0.000 1.843 0.481 0.333 0.358

C=CCC(=O)/C=C\c1ccccc1

Energy above the relaxed shape: 7.438 eV

25
positions, forces
C -1.341 -2.070 -1.703 -6.953 3.004 1.312
C -0.141 -2.073 -1.858 13.221 -1.361 -1.372
C 0.962 -0.816 -1.715 -9.014 -1.493 0.137
C 1.975 -1.063 -0.817 -5.485 15.847 1.182
O 2.432 -2.002 -0.623 8.914 -18.771 2.999
C 2.500 0.076 -0.016 -2.047 5.510 1.941
C 1.731 1.211 0.664 13.059 -4.576 -3.807
C 0.516 1.107 0.997 -11.241 -4.245 2.522
C -0.348 -0.119 1.277 1.847 2.080 -0.473
C -1.728 0.005 1.581 3.132 -3.525 -2.120
C -2.319 1.217 1.368 6.072 -1.565 0.055
C -1.557 2.318 1.318 0.055 -1.489 -1.004
C -0.246 2.192 1.039 1.788 7.603 -0.900
H -1.831 -2.955 -1.758 -1.949 -2.115 -0.060
H -1.792 -1.126 -1.484 -1.008 0.219 0.092
H 0.367 -3.098 -1.998 -0.510 1.723 0.011
H 0.213 -0.067 -1.367 1.243 0.327 -0.564
H 1.441 -0.624 -2.570 1.078 1.074 -3.805
H 3.576 0.158 -0.073 0.135 0.151 0.203
H 2.378 1.956 1.161 -0.421 -0.209 -0.662
H 0.264 -1.002 1.154 -0.622 -0.624 0.606
H -2.243 -0.988 1.680 0.133 1.419 0.169
H -3.177 1.204 1.698 -9.160 0.787 2.384
H -2.042 3.193 1.343 -1.213 3.323 0.003
H 0.271 3.300 0.715 -1.056 -3.095 1.148

O=C(O)CC(=O)/C=C/c1cccs1

Energy above the relaxed shape: 2.141 eV

21
positions, forces
O 5.112 -0.394 -1.679 -3.628 0.863 1.490
C 4.041 0.257 -1.456 5.149 -3.646 -1.931
O 4.078 1.466 -1.875 -3.197 3.394 0.316
C 2.798 -0.367 -0.886 2.710 -0.839 -0.726
C 1.679 0.508 -0.753 -4.780 -1.558 3.009
O 1.542 1.674 -0.952 1.289 2.573 -1.377
C 0.471 -0.170 -0.106 3.652 -5.122 -0.086
C -0.682 0.340 0.144 -1.093 6.608 -1.729
C -1.878 -0.052 0.651 -3.519 -4.867 2.547
C -3.120 0.483 0.923 2.464 5.739 -1.855
C -4.098 -0.227 1.471 -3.050 -3.087 1.784
C -3.688 -1.573 1.677 -1.798 1.746 0.588
S -2.128 -1.731 1.208 2.473 -0.846 -0.724
H 3.159 1.904 -1.671 1.825 -0.651 -0.403
H 3.145 -0.780 0.066 -0.556 0.035 0.107
H 2.523 -1.236 -1.500 0.127 0.232 0.112
H 0.605 -1.312 0.177 -0.053 2.245 -0.634
H -0.809 1.466 -0.165 0.608 -1.773 0.405
H -3.195 1.587 0.765 -0.289 -0.967 -0.020
H -5.117 0.142 1.757 1.296 -0.328 -0.412
H -4.249 -2.351 2.202 0.369 0.250 -0.463